**Conformers, computed (gas phase, atoms numbered as in the SMILES, hydrogens last, ±0.1 kcal/mol)**

CC(=O)OCC(=O)O[C@H](C)C[SiH3]:

conformer	shape	energy above the lowest (kcal/mol)
1	C1-C2-O4-C5 174°; C2-O4-C5-C6 -71°; O4-C5-C6-O7 -8°; C5-C6-O8-C9 -179°; C6-O8-C9-C10 -158°	0.00
2	C1-C2-O4-C5 -175°; C2-O4-C5-C6 72°; O4-C5-C6-O7 8°; C5-C6-O8-C9 -180°; C6-O8-C9-C10 -81°	0.17
3	C1-C2-O4-C5 -174°; C2-O4-C5-C6 71°; O4-C5-C6-O7 9°; C5-C6-O8-C9 -178°; C6-O8-C9-C10 -163°	0.30
4	C1-C2-O4-C5 179°; C2-O4-C5-C6 69°; O4-C5-C6-O7 -168°; C5-C6-O8-C9 -179°; C6-O8-C9-C10 -84°	1.13

CC(=O)OCC(=O)O[C@H](C)Cc1ccc(F)cc1:

conformer	shape	energy above the lowest (kcal/mol)
1	C1-C2-O4-C5 176°; C2-O4-C5-C6 -70°; O4-C5-C6-O7 -10°; C5-C6-O8-C9 -179°; C6-O8-C9-C10 -157°	0.00
2	C1-C2-O4-C5 -175°; C2-O4-C5-C6 72°; O4-C5-C6-O7 8°; C5-C6-O8-C9 -179°; C6-O8-C9-C10 -156°	0.27
3	C1-C2-O4-C5 174°; C2-O4-C5-C6 -71°; O4-C5-C6-O7 -9°; C5-C6-O8-C9 179°; C6-O8-C9-C10 -83°	0.81
4	C1-C2-O4-C5 178°; C2-O4-C5-C6 -68°; O4-C5-C6-O7 167°; C5-C6-O8-C9 179°; C6-O8-C9-C10 -85°	0.83
5	C1-C2-O4-C5 -174°; C2-O4-C5-C6 72°; O4-C5-C6-O7 7°; C5-C6-O8-C9 -179°; C6-O8-C9-C10 -161°	0.89

CC(=O)OC[C@H](C)OC(=O)CC(F)(F)F:

conformer	shape	energy above the lowest (kcal/mol)
1	C1-C2-O4-C5 -173°; C2-O4-C5-C6 80°; O4-C5-C6-C7 176°; C5-C6-O8-C9 -93°; C6-O8-C9-O10 -7°	0.00
2	C1-C2-O4-C5 -173°; C2-O4-C5-C6 79°; O4-C5-C6-C7 177°; C5-C6-O8-C9 -94°; C6-O8-C9-O10 -4°	0.14
3	C1-C2-O4-C5 -173°; C2-O4-C5-C6 78°; O4-C5-C6-C7 179°; C5-C6-O8-C9 -96°; C6-O8-C9-O10 1°	0.57
4	C1-C2-O4-C5 176°; C2-O4-C5-C6 -112°; O4-C5-C6-C7 -175°; C5-C6-O8-C9 -154°; C6-O8-C9-O10 -3°	1.50
5	C1-C2-O4-C5 -180°; C2-O4-C5-C6 178°; O4-C5-C6-C7 -174°; C5-C6-O8-C9 -156°; C6-O8-C9-O10 3°	1.77

CC(=O)OC[C@H](C)OC(=O)CC(N)=O:

conformer	shape	energy above the lowest (kcal/mol)
1	C1-C2-O4-C5 -174°; C2-O4-C5-C6 78°; O4-C5-C6-C7 178°; C5-C6-O8-C9 -95°; C6-O8-C9-O10 -3°; hydrogen bond N13-H···O10 2.00 Å	0.00
2	C1-C2-O4-C5 172°; C2-O4-C5-C6 -90°; O4-C5-C6-C7 -159°; C5-C6-O8-C9 -90°; C6-O8-C9-O10 -3°; hydrogen bond N13-H···O3 2.04 Å	0.67
3	C1-C2-O4-C5 -180°; C2-O4-C5-C6 82°; O4-C5-C6-C7 -176°; C5-C6-O8-C9 -155°; C6-O8-C9-O10 -1°; hydrogen bond N13-H···O10 1.96 Å	1.23
4	C1-C2-O4-C5 179°; C2-O4-C5-C6 -179°; O4-C5-C6-C7 -174°; C5-C6-O8-C9 -154°; C6-O8-C9-O10 0°; hydrogen bond N13-H···O10 2.01 Å	1.32
5	C1-C2-O4-C5 -180°; C2-O4-C5-C6 -101°; O4-C5-C6-C7 57°; C5-C6-O8-C9 -79°; C6-O8-C9-O10 1°; hydrogen bond N13-H···O10 2.00 Å	1.60

CC(=O)OC[C@H](C)OC(=O)CCC(=O)O:

conformer	shape	energy above the lowest (kcal/mol)
1	C1-C2-O4-C5 -174°; C2-O4-C5-C6 77°; O4-C5-C6-C7 178°; C5-C6-O8-C9 -143°; C6-O8-C9-O10 -7°	0.00
2	C1-C2-O4-C5 174°; C2-O4-C5-C6 -91°; O4-C5-C6-C7 -161°; C5-C6-O8-C9 -89°; C6-O8-C9-O10 -6°	1.35
3	C1-C2-O4-C5 180°; C2-O4-C5-C6 -101°; O4-C5-C6-C7 57°; C5-C6-O8-C9 -80°; C6-O8-C9-O10 4°	2.26
4	C1-C2-O4-C5 179°; C2-O4-C5-C6 -101°; O4-C5-C6-C7 57°; C5-C6-O8-C9 -147°; C6-O8-C9-O10 -3°	2.43
5	C1-C2-O4-C5 180°; C2-O4-C5-C6 104°; O4-C5-C6-C7 -67°; C5-C6-O8-C9 -156°; C6-O8-C9-O10 1°	2.94

CC(=O)OC[C@H](C)OC(=O)CCCO:

conformer	shape	energy above the lowest (kcal/mol)
1	C1-C2-O4-C5 -173°; C2-O4-C5-C6 78°; O4-C5-C6-C7 178°; C5-C6-O8-C9 -96°; C6-O8-C9-O10 0°; hydrogen bond O14-H···O10 2.26 Å	0.00
2	C1-C2-O4-C5 173°; C2-O4-C5-C6 -97°; O4-C5-C6-C7 -178°; C5-C6-O8-C9 -155°; C6-O8-C9-O10 -7°; hydrogen bond O14-H···O3 2.04 Å	1.12
3	C1-C2-O4-C5 -173°; C2-O4-C5-C6 78°; O4-C5-C6-C7 178°; C5-C6-O8-C9 -95°; C6-O8-C9-O10 -1°	1.45
4	C1-C2-O4-C5 -179°; C2-O4-C5-C6 -84°; O4-C5-C6-C7 -61°; C5-C6-O8-C9 -156°; C6-O8-C9-O10 0°	2.68
5	C1-C2-O4-C5 180°; C2-O4-C5-C6 104°; O4-C5-C6-C7 -67°; C5-C6-O8-C9 -155°; C6-O8-C9-O10 1°	3.04